## Calculated conformers (isolated molecules, atoms numbered as in the SMILES, hydrogens last, ±0.004 eV)

### C[Si](C)(C)O/C=C/CCl

conformer,shape,ΔE (eV)
1,C1-Si2-O5-C6 69°; Si2-O5-C6-C7 -14°; C6-C7-C8-Cl9 -112°,0.000
2,C1-Si2-O5-C6 61°; Si2-O5-C6-C7 -180°; C6-C7-C8-Cl9 113°,0.008
3,C1-Si2-O5-C6 65°; Si2-O5-C6-C7 -169°; C6-C7-C8-Cl9 -112°,0.008
4,C1-Si2-O5-C6 61°; Si2-O5-C6-C7 180°; C6-C7-C8-Cl9 -1°,0.063
5,C1-Si2-O5-C6 180°; Si2-O5-C6-C7 1°; C6-C7-C8-Cl9 0°,0.094

### C[Si](C)(C)O/C=C/CN

conformer,shape,ΔE (eV)
1,C1-Si2-O5-C6 179°; Si2-O5-C6-C7 3°; C6-C7-C8-N9 115°; C7-C8-N9-H23 -52°,0.000
2,C1-Si2-O5-C6 -180°; Si2-O5-C6-C7 178°; C6-C7-C8-N9 -115°; C7-C8-N9-H23 -63°,0.002
3,C1-Si2-O5-C6 60°; Si2-O5-C6-C7 -177°; C6-C7-C8-N9 120°; C7-C8-N9-H23 179°,0.005
4,C1-Si2-O5-C6 -174°; Si2-O5-C6-C7 -83°; C6-C7-C8-N9 -119°; C7-C8-N9-H23 66°,0.019
5,C1-Si2-O5-C6 71°; Si2-O5-C6-C7 -118°; C6-C7-C8-N9 -120°; C7-C8-N9-H23 64°,0.020

### C[Si](C)(C)O/C=C/CO

conformer,shape,ΔE (eV)
1,C1-Si2-O5-C6 60°; Si2-O5-C6-C7 3°; C6-C7-C8-O9 116°; C7-C8-O9-H23 -52°,0.000
2,C1-Si2-O5-C6 60°; Si2-O5-C6-C7 177°; C6-C7-C8-O9 -116°; C7-C8-O9-H23 49°,0.011
3,C1-Si2-O5-C6 -173°; Si2-O5-C6-C7 -14°; C6-C7-C8-O9 -116°; C7-C8-O9-H23 -169°,0.059
4,C1-Si2-O5-C6 61°; Si2-O5-C6-C7 -179°; C6-C7-C8-O9 108°; C7-C8-O9-H23 50°,0.067
5,C1-Si2-O5-C6 56°; Si2-O5-C6-C7 11°; C6-C7-C8-O9 110°; C7-C8-O9-H23 59°,0.072

### C[Si](C)(C)O/C=C\CO

conformer,shape,ΔE (eV)
1,C1-Si2-O5-C6 180°; Si2-O5-C6-C7 178°; C6-C7-C8-O9 119°; C7-C8-O9-H23 -55°,0.000
2,C1-Si2-O5-C6 62°; Si2-O5-C6-C7 -178°; C6-C7-C8-O9 49°; C7-C8-O9-H23 -52°,0.003
3,C1-Si2-O5-C6 60°; Si2-O5-C6-C7 -169°; C6-C7-C8-O9 127°; C7-C8-O9-H23 176°,0.052
4,C1-Si2-O5-C6 180°; Si2-O5-C6-C7 -177°; C6-C7-C8-O9 131°; C7-C8-O9-H23 176°,0.052